# Conformers, computed (isolated molecules, atoms numbered as in the SMILES, hydrogens last, ±0.1 kcal/mol)

## C=CCCN(C)C(=O)Cc1ccc(F)cc1

conformer: shape | relative energy (kcal/mol)
1: C1-C2-C3-C4 120°; C2-C3-C4-N5 -61°; C3-C4-N5-C6 -56°; C4-N5-C7-O8 -172°; N5-C7-C9-C10 -82° | 0.00
2: C1-C2-C3-C4 -112°; C2-C3-C4-N5 -175°; C3-C4-N5-C6 -69°; C4-N5-C7-O8 -168°; N5-C7-C9-C10 -78° | 0.07
3: C1-C2-C3-C4 -115°; C2-C3-C4-N5 -61°; C3-C4-N5-C6 -70°; C4-N5-C7-O8 -176°; N5-C7-C9-C10 73° | 0.87
4: C1-C2-C3-C4 -13°; C2-C3-C4-N5 -64°; C3-C4-N5-C6 -57°; C4-N5-C7-O8 3°; N5-C7-C9-C10 -83° | 1.21
5: C1-C2-C3-C4 114°; C2-C3-C4-N5 176°; C3-C4-N5-C6 -94°; C4-N5-C7-O8 -1°; N5-C7-C9-C10 -70° | 1.47

## C=CCN(C)C(=O)CC

1: C1-C2-C3-N4 -7°; C2-C3-N4-C5 -84°; C3-N4-C6-O7 -174°; N4-C6-C8-C9 -176° | 0.00
2: C1-C2-C3-N4 -115°; C2-C3-N4-C5 78°; C3-N4-C6-O7 -2°; N4-C6-C8-C9 175° | 0.46
3: C1-C2-C3-N4 -10°; C2-C3-N4-C5 -80°; C3-N4-C6-O7 -3°; N4-C6-C8-C9 -177° | 0.82
4: C1-C2-C3-N4 -8°; C2-C3-N4-C5 -85°; C3-N4-C6-O7 -175°; N4-C6-C8-C9 87° | 0.82
5: C1-C2-C3-N4 118°; C2-C3-N4-C5 -74°; C3-N4-C6-O7 -170°; N4-C6-C8-C9 -179° | 0.94

## C=CCN(C)C(=O)CC#CC

1: C1-C2-C3-N4 -7°; C2-C3-N4-C5 -85°; C3-N4-C6-O7 -175°; N4-C6-C8-C9 73° | 0.00
2: C1-C2-C3-N4 -11°; C2-C3-N4-C5 -79°; C3-N4-C6-O7 7°; N4-C6-C8-C9 68° | 0.48
3: C1-C2-C3-N4 -118°; C2-C3-N4-C5 77°; C3-N4-C6-O7 -6°; N4-C6-C8-C9 -72° | 0.51
4: C1-C2-C3-N4 116°; C2-C3-N4-C5 -82°; C3-N4-C6-O7 -1°; N4-C6-C8-C9 -61° | 0.58
5: C1-C2-C3-N4 116°; C2-C3-N4-C5 -84°; C3-N4-C6-O7 -1°; N4-C6-C8-C9 -61° | 0.61

## C=CCN(C)C(=O)CC(=O)OC

1: C1-C2-C3-N4 6°; C2-C3-N4-C5 89°; C3-N4-C6-O7 -178°; N4-C6-C8-C9 -88°; C6-C8-C9-O10 46° | 0.00
2: C1-C2-C3-N4 -118°; C2-C3-N4-C5 77°; C3-N4-C6-O7 7°; N4-C6-C8-C9 75°; C6-C8-C9-O10 -14° | 0.75
3: C1-C2-C3-N4 -118°; C2-C3-N4-C5 76°; C3-N4-C6-O7 -8°; N4-C6-C8-C9 -68°; C6-C8-C9-O10 147° | 0.76
4: C1-C2-C3-N4 -9°; C2-C3-N4-C5 -83°; C3-N4-C6-O7 -6°; N4-C6-C8-C9 -75°; C6-C8-C9-O10 14° | 1.05
5: C1-C2-C3-N4 -116°; C2-C3-N4-C5 75°; C3-N4-C6-O7 -7°; N4-C6-C8-C9 -180°; C6-C8-C9-O10 96° | 1.33

## C=CCN(C)C(=O)CC(C)(C)C

1: C1-C2-C3-N4 -115°; C2-C3-N4-C5 81°; C3-N4-C6-O7 -3°; N4-C6-C8-C9 -103°; C6-C8-C9-C10 178° | 0.00
2: C1-C2-C3-N4 115°; C2-C3-N4-C5 -75°; C3-N4-C6-O7 7°; N4-C6-C8-C9 -179°; C6-C8-C9-C10 -180° | 0.18
3: C1-C2-C3-N4 -9°; C2-C3-N4-C5 -81°; C3-N4-C6-O7 -4°; N4-C6-C8-C9 -176°; C6-C8-C9-C10 60° | 0.47
4: C1-C2-C3-N4 -12°; C2-C3-N4-C5 -79°; C3-N4-C6-O7 4°; N4-C6-C8-C9 179°; C6-C8-C9-C10 -179° | 0.60

## C=CCN(C)C(=O)CC(C)C

1: C1-C2-C3-N4 -7°; C2-C3-N4-C5 -86°; C3-N4-C6-O7 -179°; N4-C6-C8-C9 -165°; C6-C8-C9-C10 68° | 0.00
2: C1-C2-C3-N4 -117°; C2-C3-N4-C5 78°; C3-N4-C6-O7 3°; N4-C6-C8-C9 165°; C6-C8-C9-C10 168° | 0.67
3: C1-C2-C3-N4 -116°; C2-C3-N4-C5 79°; C3-N4-C6-O7 -4°; N4-C6-C8-C9 -83°; C6-C8-C9-C10 176° | 1.04
4: C1-C2-C3-N4 -10°; C2-C3-N4-C5 -80°; C3-N4-C6-O7 -3°; N4-C6-C8-C9 -171°; C6-C8-C9-C10 70° | 1.04
5: C1-C2-C3-N4 -119°; C2-C3-N4-C5 75°; C3-N4-C6-O7 176°; N4-C6-C8-C9 170°; C6-C8-C9-C10 -70° | 1.14